**Computed tautomeric equilibria (isolated molecules, 298.15 K, from a machine-learned potential, ±2 kJ/mol)**

tautomer A	tautomer B	ΔH (A to B) (kJ/mol)	ΔG (A to B) (kJ/mol)
CC(=O)OCC(C)(C)c1ccccc1	C=C(O)OCC(C)(C)c1ccccc1	107.8	109.8
CC(C)(Br)CC(=O)O	CC(C)(Br)C=C(O)O	94.8	95.7